# Computed conformers (isolated molecules, atoms numbered as in the SMILES, hydrogens last, ±0.004 eV)

## OB(O)[C@@H]1CCO[C@H]([C@H](O)C2CCCC2)CC1

conformer: shape | ΔE (eV)
- 1: H18-O1-B2-O3 0°; O1-B2-O3-H19 179°; O1-B2-C4-C5 66°; O7-C8-C9-O10 58°; C8-C9-O10-H27 -46°; hydrogen bond O10-H···O7 2.20 Å | 0.000
- 2: H18-O1-B2-O3 -179°; O1-B2-O3-H19 179°; O1-B2-C4-C5 97°; O7-C8-C9-O10 -180°; C8-C9-O10-H27 177° | 0.105
- 3: H18-O1-B2-O3 177°; O1-B2-O3-H19 179°; O1-B2-C4-C5 71°; O7-C8-C9-O10 168°; C8-C9-O10-H27 178°; hydrogen bond O1-H···O7 1.89 Å | 0.115
- 4: H18-O1-B2-O3 -179°; O1-B2-O3-H19 179°; O1-B2-C4-C5 87°; O7-C8-C9-O10 -60°; C8-C9-O10-H27 50° | 0.116
- 5: H18-O1-B2-O3 1°; O1-B2-O3-H19 0°; O1-B2-C4-C5 -13°; O7-C8-C9-O10 -174°; C8-C9-O10-H27 -177° | 0.274

## OB(O)[C@@H]1CCOC1

- 1: H9-O1-B2-O3 179°; O1-B2-O3-H10 -1°; O1-B2-C4-C5 76°; hydrogen bond O1-H···O7 2.02 Å | 0.000
- 2: H9-O1-B2-O3 180°; O1-B2-O3-H10 179°; O1-B2-C4-C5 75°; hydrogen bond O1-H···O7 2.02 Å | 0.112
- 3: H9-O1-B2-O3 1°; O1-B2-O3-H10 0°; O1-B2-C4-C5 65° | 0.219
- 4: H9-O1-B2-O3 0°; O1-B2-O3-H10 -1°; O1-B2-C4-C5 -133° | 0.221

## OB(O)[C@@H]1CCO[C@H]2[C@@H](CCS[C@@H]2C(F)(F)F)C1

- 1: H19-O1-B2-O3 -180°; O1-B2-O3-H20 0°; O1-B2-C4-C5 5°; S12-C13-C14-F15 180° | 0.000
- 2: H19-O1-B2-O3 0°; O1-B2-O3-H20 179°; O1-B2-C4-C5 98°; S12-C13-C14-F15 180° | 0.034
- 3: H19-O1-B2-O3 0°; O1-B2-O3-H20 -1°; O1-B2-C4-C5 107°; S12-C13-C14-F15 -80°; O7 on C8 equatorial; C18 on C9 equatorial; C14 on C13 equatorial | 0.098
- 4: H19-O1-B2-O3 0°; O1-B2-O3-H20 -1°; O1-B2-C4-C5 75°; S12-C13-C14-F15 40°; O7 on C8 equatorial; C18 on C9 equatorial; C14 on C13 equatorial | 0.106
- 5: H19-O1-B2-O3 0°; O1-B2-O3-H20 1°; O1-B2-C4-C5 16°; S12-C13-C14-F15 -61° | 0.115

## OB(O)[C@@H]1CCO[C@H]2[C@@H](CCS[C@H]2C(F)(F)F)C1

- 1: H19-O1-B2-O3 -179°; O1-B2-O3-H20 -1°; O1-B2-C4-C5 -12°; S12-C13-C14-F15 -169°; O7 on C8 equatorial; C18 on C9 equatorial; C14 on C13 axial | 0.000
- 2: H19-O1-B2-O3 1°; O1-B2-O3-H20 -1°; O1-B2-C4-C5 -47°; S12-C13-C14-F15 -49°; O7 on C8 equatorial; C18 on C9 equatorial; C14 on C13 axial | 0.112
- 3: H19-O1-B2-O3 179°; O1-B2-O3-H20 -179°; O1-B2-C4-C5 15°; S12-C13-C14-F15 -47°; O7 on C8 equatorial; C18 on C9 equatorial; C14 on C13 axial | 0.117
- 4: H19-O1-B2-O3 180°; O1-B2-O3-H20 179°; O1-B2-C4-C5 114°; S12-C13-C14-F15 60°; O7 on C8 equatorial; C18 on C9 equatorial; C14 on C13 axial | 0.176
- 5: H19-O1-B2-O3 0°; O1-B2-O3-H20 -1°; O1-B2-C4-C5 -40°; S12-C13-C14-F15 170° | 0.207

## OB(O)[C@@H]1CCOO1

- 1: H9-O1-B2-O3 -179°; O1-B2-O3-H10 0°; O1-B2-C4-C5 101°; hydrogen bond O1-H···O8 2.22 Å | 0.000
- 2: H9-O1-B2-O3 -1°; O1-B2-O3-H10 -1°; O1-B2-C4-C5 89° | 0.271
- 3: H9-O1-B2-O3 0°; O1-B2-O3-H10 3°; O1-B2-C4-C5 -22° | 0.342

## OB(O)[C@@H]1CCSC[C@H](C(F)F)[C@H]1Cl

- 1: H15-O1-B2-O3 -5°; O1-B2-O3-H16 177°; O1-B2-C4-C5 49°; C8-C9-C10-F11 -58° | 0.000
- 2: H15-O1-B2-O3 -6°; O1-B2-O3-H16 176°; O1-B2-C4-C5 54°; C8-C9-C10-F11 60° | 0.058
- 3: H15-O1-B2-O3 -5°; O1-B2-O3-H16 2°; O1-B2-C4-C5 69°; C8-C9-C10-F11 59° | 0.072
- 4: H15-O1-B2-O3 -6°; O1-B2-O3-H16 4°; O1-B2-C4-C5 52°; C8-C9-C10-F11 -58° | 0.086
- 5: H15-O1-B2-O3 -6°; O1-B2-O3-H16 176°; O1-B2-C4-C5 49°; C8-C9-C10-F11 159° | 0.170